**Electron affinities of radicals (calculated, isolated molecules, 298.15 K, ±0.03 eV)**

radical: anion; electron affinity (eV)
COC(=O)C1CCC(C[NH])CC1: COC(=O)C1CCC(C[NH-])CC1; 0.878
COC(=O)[C]1CCC(CN)CC1: COC(=O)[C-]1CCC(CN)CC1; 1.527
CC1CC[C](S(C)(=O)=O)C1: CC1CC[C-](S(C)(=O)=O)C1; 1.690
[O]CCC1CC1: [O-]CCC1CC1; 1.846
O=C1CCC(Cc2ccccc2)C[C]1CO: O=C1CCC(Cc2ccccc2)C[C-]1CO; 2.092
[CH2]C(=O)Oc1ccc2nc(N)[nH]c2c1: [CH2-]C(=O)Oc1ccc2nc(N)[nH]c2c1; 2.138
O=C1[CH]CC(Cc2ccccc2)CC1CO: O=C1[CH-]CC(Cc2ccccc2)CC1CO; 2.186
[CH2]S(=O)(=O)C1CCC(C)C1: [CH2-]S(=O)(=O)C1CCC(C)C1; 2.256
O=C([CH]S)c1cccc(C(F)(F)F)c1: O=C([CH-]S)c1cccc(C(F)(F)F)c1; 2.271
CC(=O)Oc1ccc2nc([NH])[nH]c2c1: CC(=O)Oc1ccc2nc([NH-])[nH]c2c1; 2.385
[O]CC1CC(Cc2ccccc2)CCC1=O: O=C1CCC(Cc2ccccc2)CC1C[O-]; 2.455
O=C(C[S])c1cccc(C(F)(F)F)c1: O=C(C[S-])c1cccc(C(F)(F)F)c1; 2.835
CC(=O)Oc1ccc2c(c1)[N]C(N)=N2: CC(=O)Oc1ccc2nc(N)[n-]c2c1; 2.849
COC[N]C(=O)c1cccc(C(N)=O)c1: COC[N-]C(=O)c1cccc(C(N)=O)c1; 3.370
COCNC(=O)c1cccc(C([NH])=O)c1: COCNC(=O)c1cccc(C([NH-])=O)c1; 3.386
[C]#Cc1cscc1C(F)(F)F: [C-]#Cc1cscc1C(F)(F)F; 3.429